Electron affinities of radicals, calculated (isolated molecules, 298.15 K, ±0.5 kcal/mol):

radical: anion, electron affinity (kcal/mol)
- [NH]c1ncccc1S: [NH-]c1ncccc1S, 52.0
- Nc1ncccc1[S]: Nc1ncccc1[S-], 56.5